Computed electron affinities of radicals (gas phase, 298.15 K, machine-learned potential, ±0.6 kcal/mol):

radical                           anion                             electron affinity (kcal/mol)
C1=CN(C2CCC2)C=C[N]1              C1=CN(C2CCC2)C=C[N-]1             13.5
[CH2]C(=O)NCCCCCC(C)(C)C          [CH2-]C(=O)NCCCCCC(C)(C)C         39.3
CC(=O)Nc1cc(C[NH])nc(C(=O)O)c1    CC(=O)Nc1cc(C[NH-])nc(C(=O)O)c1   39.8
[CH2]C(=O)NCC(=O)c1cccc(C)c1      [CH2-]C(=O)NCC(=O)c1cccc(C)c1     43.8
CC(=O)N[CH]C(=O)c1cccc(C)c1       CC(=O)N[CH-]C(=O)c1cccc(C)c1      46.9
COP(=O)(OC)OCCC[S]                COP(=O)(OC)OCCC[S-]               51.7
[CH2]C(=O)Nc1cc(CN)nc(C(=O)O)c1   [CH2-]C(=O)Nc1cc(CN)nc(C(=O)O)c1  59.0
[CH2]S(=O)(=O)CC(=O)OC=C          C=COC(=O)CS([CH2-])(=O)=O         59.5
[CH2]S(=O)(=O)c1nc(C(C)(C)C)co1   [CH2-]S(=O)(=O)c1nc(C(C)(C)C)co1  61.8
C[Si](C)(C)C(C[O])CO              C[Si](C)(C)C(C[O-])CO             62.2
C=COC(=O)[CH]S(C)(=O)=O           C=COC(=O)[CH-]S(C)(=O)=O          78.9
CC(=O)[N]c1cc(CN)nc(C(=O)O)c1     CC(=O)[N-]c1cc(CN)nc(C(=O)O)c1    82.9
CC(=O)Nc1cc(CN)nc(C([O])=O)c1     CC(=O)Nc1cc(CN)nc(C(=O)[O-])c1    86.5
COC(=O)C1=NC([N+](=O)[O-])=C[N]1  COC(=O)c1nc([N+](=O)[O-])c[n-]1   97.3